Computed geometry (gas phase, Å, at the energy minimum)

CC[C@@H](C)OC(=O)C[C@@H]1CO1, C8H14O3

Rotational constants (GHz): 2.318, 0.489, 0.445

25
CC[C@@H](C)OC(=O)C[C@@H]1CO1
C -2.799 -0.305 -1.244
C -1.971 -1.574 -1.110
C -0.884 -1.468 -0.062
C -0.102 -2.751 0.117
O 0.011 -0.420 -0.513
C 0.729 0.200 0.433
O 0.681 -0.064 1.608
C 1.599 1.272 -0.171
C 2.420 1.975 0.867
C 1.953 3.208 1.487
O 2.956 3.236 0.464
H -3.278 -0.053 -0.297
H -2.174 0.536 -1.539
H -3.579 -0.424 -1.993
H -2.613 -2.412 -0.832
H -1.509 -1.830 -2.066
H -1.304 -1.149 0.893
H 0.351 -3.050 -0.828
H 0.677 -2.626 0.864
H -0.770 -3.547 0.447
H 0.964 1.989 -0.694
H 2.238 0.814 -0.927
H 3.109 1.356 1.428
H 2.301 3.474 2.476
H 0.993 3.613 1.193

CC[C@@H](C)OC(=O)CCC(=O)O, C8H14O4

Rotational constants (GHz): 1.721, 0.465, 0.411

26
CC[C@@H](C)OC(=O)CCC(=O)O
C 1.013 2.218 1.769
C -0.070 2.684 0.807
C -0.906 1.544 0.266
C -2.035 1.998 -0.632
O -0.002 0.708 -0.497
C -0.326 -0.586 -0.597
O -1.303 -1.087 -0.099
C 0.677 -1.332 -1.442
C 0.564 -2.827 -1.235
C 0.986 -3.219 0.154
O 1.514 -2.492 0.955
O 0.726 -4.516 0.407
H 1.580 3.062 2.158
H 1.707 1.542 1.273
H 0.576 1.687 2.614
H 0.370 3.224 -0.034
H -0.747 3.378 1.310
H -1.297 0.939 1.085
H -1.640 2.560 -1.478
H -2.596 1.143 -1.002
H -2.717 2.642 -0.077
H 0.479 -1.076 -2.484
H 1.673 -0.969 -1.201
H 1.198 -3.369 -1.937
H -0.457 -3.172 -1.388
H 1.035 -4.684 1.306